**Geometry (calculated, gas phase, Å, at the energy minimum)**

27
C10H12F3NO
H 1.579 0.266 -2.708
H 0.574 -0.909 1.983
C 2.116 -0.608 0.521
H -2.647 1.992 -0.525
H -2.333 3.007 0.883
C 2.393 -0.280 -0.801
F 4.161 -1.476 -1.787
C 0.798 -0.657 0.957
C -2.072 0.902 1.250
O -2.596 -0.543 -0.528
H 2.924 -0.818 1.206
C 0.042 -0.051 -1.244
C -0.252 -0.388 0.077
F 3.999 0.612 -2.272
H -0.989 2.299 -0.005
H -0.765 0.181 -1.923
H -1.548 -2.366 1.152
N -1.828 -1.475 1.541
C -1.691 -0.414 0.570
H -2.409 -1.376 -0.968
H -2.795 -1.544 1.830
C -2.005 2.120 0.344
H -3.089 0.775 1.629
C 3.809 -0.279 -1.292
F 4.680 0.007 -0.319
H -1.416 1.024 2.112
C 1.358 0.001 -1.685
SMILES: CC[C@@](N)(O)c1ccc(C(F)(F)F)cc1

24
C9H12ClNO
H -1.858 -2.572 -1.915
C -1.034 -2.143 -1.364
N -0.329 1.966 -1.370
H -1.714 -0.120 -1.555
O 1.516 1.678 0.130
C 0.184 1.281 -0.205
H 1.918 -0.654 0.628
H -1.701 1.428 0.765
H -0.617 2.780 1.062
H -0.335 -0.014 2.291
C 1.097 -1.069 0.061
C -0.237 1.071 2.314
C -0.042 -2.968 -0.851
H 1.783 -3.102 0.260
C -0.949 -0.772 -1.160
H -0.225 2.964 -1.246
H -0.859 1.445 3.126
C 1.024 -2.444 -0.137
C 0.120 -0.218 -0.452
H 0.178 1.696 -2.204
C -0.669 1.691 0.996
H 2.087 1.440 -0.605
H 0.799 1.316 2.536
Cl -0.140 -4.679 -1.104
SMILES: CC[C@@](N)(O)c1ccc(Cl)cc1

19
C4H12N2O
H -1.109 -2.011 1.633
H 1.513 -1.004 -0.406
H -0.536 1.244 -0.603
N -0.266 0.495 1.941
N -2.269 -0.123 0.984
C 1.725 0.422 -2.008
C -0.261 0.196 -0.475
H 1.256 -0.204 -2.767
C 1.247 0.032 -0.617
H -0.759 -0.380 -1.258
H 0.728 0.329 1.998
H -2.508 0.859 1.015
H 1.756 0.655 0.122
H 1.473 1.459 -2.231
H -2.725 -0.535 0.180
O -0.556 -1.666 0.925
H -0.683 0.193 2.813
C -0.832 -0.274 0.859
H 2.804 0.313 -2.104
SMILES: CCCC(N)(N)O

23
C6H15NO
H -0.407 -0.951 1.141
H 3.022 0.236 2.194
O -1.540 -1.356 -1.007
H 0.675 -1.373 -2.258
H 2.649 -1.402 1.663
H -0.252 1.733 -0.816
H -2.061 -1.146 -1.786
H 1.013 1.094 0.995
C 2.212 -0.434 1.907
H 1.568 -0.573 2.776
C -0.482 -0.391 -0.915
C -1.071 1.014 -0.809
H 0.709 -1.814 0.109
N 0.395 -0.420 -2.064
C 0.300 -0.822 0.320
H -2.739 0.468 0.454
H -2.434 2.205 0.367
C 1.423 0.118 0.728
H -1.649 1.195 -1.722
H -0.070 -0.059 -2.887
H -1.384 1.175 1.330
C -1.960 1.226 0.406
H 2.081 0.278 -0.126
SMILES: CCC[C@@](N)(O)CC

25
C6H16NOP
H -1.369 -3.537 0.870
H -2.175 1.569 0.342
C -1.618 -2.568 0.440
H -2.341 -0.589 -1.215
H 1.872 -1.488 -0.538
H -2.504 -2.188 0.947
C -0.873 0.094 -0.183
H 0.448 1.988 1.397
H 0.493 -1.997 -1.543
P -0.213 -1.423 0.729
H 0.888 0.601 -1.291
H 2.822 2.120 -0.531
C 0.941 -2.052 -0.551
H 1.676 3.427 -0.254
C 1.094 1.540 0.638
H -1.828 -2.699 -0.622
H 1.177 -3.091 -0.320
H -1.588 0.736 1.627
C 2.143 2.554 0.203
N -1.912 0.647 0.673
C 0.250 1.066 -0.536
H 1.582 0.690 1.117
O -1.479 -0.218 -1.427
H 2.738 2.895 1.049
H -0.225 1.924 -1.022
SMILES: CCC[C@@](N)(O)P(C)C

27
C10H15NO
H -1.031 1.708 -1.907
O -1.112 1.707 -0.949
H 1.275 1.420 -1.242
H -2.204 -0.514 -2.023
H 0.443 1.775 3.709
H -1.289 -0.616 1.375
H -0.080 2.183 1.296
H -1.297 1.740 3.444
H -2.210 0.877 1.234
N -2.269 -0.388 -1.020
H -0.705 -2.326 -0.705
C -0.134 1.175 1.706
H 1.370 -3.516 -1.332
H 3.402 -2.234 -1.929
C 0.185 -1.770 -0.965
H -0.407 0.234 3.639
C 1.352 -2.435 -1.319
C 2.495 -1.716 -1.655
C 2.461 -0.327 -1.631
H -3.114 0.130 -0.819
H 0.824 0.695 1.497
C 0.142 -0.374 -0.946
C 1.293 0.340 -1.276
C -0.360 1.235 3.210
C -1.128 0.345 -0.516
C -1.247 0.410 1.007
H 3.346 0.240 -1.884
SMILES: CCC[C@@](N)(O)c1ccccc1